**Effects of one substituent, computed (isolated molecules, 298.15 K, ±2 kJ/mol)**

Bond dissociation enthalpy:

substituent: molecule | product | bond dissociation enthalpy (kJ/mol)
- formyl: NC(C=O)C(=O)NCOC(F)(F)F | N[CH]C=O + O=[C]NCOC(F)(F)F | 280.5
- vinyl: C=CC(N)C(=O)NCOC(F)(F)F | C=C[CH]N + O=[C]NCOC(F)(F)F | 287.7
- carbamoyl: NC(=O)C(N)C(=O)NCOC(F)(F)F | N[CH]C(N)=O + O=[C]NCOC(F)(F)F | 323.1
- trimethylsilyl: C[Si](C)(C)C(N)C(=O)NCOC(F)(F)F | C[Si](C)(C)[CH]N + O=[C]NCOC(F)(F)F | 346.3
- cyanomethyl: N#CCC(N)C(=O)NCOC(F)(F)F | N#CC[CH]N + O=[C]NCOC(F)(F)F | 348.4
- H: NCC(=O)NCOC(F)(F)F | [CH2]N + O=[C]NCOC(F)(F)F | 352.7

- ethynyl: C#CCOC(=O)C(O)S | C#C[CH]OC(=O)C(O)S + [H] | 368.6
- cyano: N#CCOC(=O)C(O)S | N#C[CH]OC(=O)C(O)S + [H] | 381.4
- acetyl: CC(=O)COC(=O)C(O)S | CC(=O)[CH]OC(=O)C(O)S + [H] | 387.0
- carbamoyl: NC(=O)COC(=O)C(O)S | NC(=O)[CH]OC(=O)C(O)S + [H] | 398.7
- dimethylamino: CN(C)COC(=O)C(O)S | CN(C)[CH]OC(=O)C(O)S + [H] | 406.4
- mercapto: O=C(OCS)C(O)S | O=C(O[CH]S)C(O)S + [H] | 408.1
- amino: NCOC(=O)C(O)S | N[CH]OC(=O)C(O)S + [H] | 408.5
- methoxy: COCOC(=O)C(O)S | CO[CH]OC(=O)C(O)S + [H] | 410.8
- methyl: CCOC(=O)C(O)S | C[CH]OC(=O)C(O)S + [H] | 411.7
- hydroxy: O=C(OCO)C(O)S | O=C(O[CH]O)C(O)S + [H] | 412.5
- ethyl: CCCOC(=O)C(O)S | CC[CH]OC(=O)C(O)S + [H] | 414.3
- isopropyl: CC(C)COC(=O)C(O)S | CC(C)[CH]OC(=O)C(O)S + [H] | 416.3
- tert-butyl: CC(C)(C)COC(=O)C(O)S | CC(C)(C)[CH]OC(=O)C(O)S + [H] | 416.6
- bromo: O=C(OCBr)C(O)S | O=C(O[CH]Br)C(O)S + [H] | 417.4
- hydroxymethyl: O=C(OCCO)C(O)S | O=C(O[CH]CO)C(O)S + [H] | 417.5
- H: COC(=O)C(O)S | [CH2]OC(=O)C(O)S + [H] | 418.9
- chloro: O=C(OCCl)C(O)S | O=C(O[CH]Cl)C(O)S + [H] | 419.1
- methylsulfonyl: CS(=O)(=O)COC(=O)C(O)S | CS(=O)(=O)[CH]OC(=O)C(O)S + [H] | 424.1
- fluoro: O=C(OCF)C(O)S | O=C(O[CH]F)C(O)S + [H] | 427.2
- acetoxy: CC(=O)OCOC(=O)C(O)S | CC(=O)O[CH]OC(=O)C(O)S + [H] | 429.8

Deprotonation enthalpy:

substituent: molecule | product | deprotonation enthalpy (kJ/mol)
- nitro: O=[N+]([O-])C1CCN(CO)C1 | O=[N+]([O-])[C-]1CCN(CO)C1 | 1466.4
- formyl: O=CC1CCN(CO)C1 | O=C[C-]1CCN(CO)C1 | 1504.1
- acetyl: CC(=O)C1CCN(CO)C1 | CC(=O)[C-]1CCN(CO)C1 | 1516.5
- carboxy: O=C(O)C1CCN(CO)C1 | O=C(O)[C-]1CCN(CO)C1 | 1521.7
- methylsulfonyl: CS(=O)(=O)C1CCN(CO)C1 | CS(=O)(=O)[C-]1CCN(CO)C1 | 1530.3
- methoxycarbonyl: COC(=O)C1CCN(CO)C1 | COC(=O)[C-]1CCN(CO)C1 | 1533.7
- cyano: N#CC1CCN(CO)C1 | N#C[C-]1CCN(CO)C1 | 1549.3
- carbamoyl: NC(=O)C1CCN(CO)C1 | NC(=O)[C-]1CCN(CO)C1 | 1552.9